Electron affinities of radicals, computed (isolated molecules, 298.15 K, from a machine-learned potential, ±0.02 eV):

radical,anion,electron affinity (eV)
C=CC(CC(C)=O)[N]C=CCN,C=CC(CC(C)=O)[N-]C=CCN,1.782
C=CC([CH]C(C)=O)NC=CCN,C=CC([CH-]C(C)=O)NC=CCN,2.386
[CH2]C(=O)CC(C=C)NC=CCN,C=CC(CC([CH2-])=O)NC=CCN,2.441